Isomers, computed (gas phase, 298.15 K)

C15H12F2 (±3 kJ/mol)

{"isomer": "FC(F)c1cccc(/C=C/c2ccccc2)c1", "delta_h_relative_to_the_lowest_isomer_listed_kj_per_mol": 0}
{"isomer": "CCC#Cc1ccc2c(C(F)F)cccc2c1", "delta_h_relative_to_the_lowest_isomer_listed_kj_per_mol": 85}

C5H7NO2 (±0.8 kJ/mol)

{"isomer": "C/N=C/C=C/C(=O)O", "delta_h_relative_to_the_lowest_isomer_listed_kj_per_mol": 0}
{"isomer": "C/N=C/C=C\\C(=O)O", "delta_h_relative_to_the_lowest_isomer_listed_kj_per_mol": 11}
{"isomer": "C/N=C\\C=C\\C(=O)O", "delta_h_relative_to_the_lowest_isomer_listed_kj_per_mol": 17}
{"isomer": "C/N=C\\C=C/C(=O)O", "delta_h_relative_to_the_lowest_isomer_listed_kj_per_mol": 29}

C9H13FN2O (±2 kJ/mol)

{"isomer": "Nc1ccc(C[C@@](N)(O)CF)cc1", "delta_h_relative_to_the_lowest_isomer_listed_kj_per_mol": 0}
{"isomer": "CC(C)(C)COc1ccnc(F)n1", "delta_h_relative_to_the_lowest_isomer_listed_kj_per_mol": 1}
{"isomer": "C[C@@]1(F)CCCc2nc(CN)oc21", "delta_h_relative_to_the_lowest_isomer_listed_kj_per_mol": 18}